**Electron affinities of radicals, computed (isolated molecules, 298.15 K, from a machine-learned potential, ±0.03 eV)**

radical: anion, electron affinity (eV)
[CH2]S(=O)(=O)c1nc(Cc2ccccc2)co1: [CH2-]S(=O)(=O)c1nc(Cc2ccccc2)co1, 2.742